**Electron affinities of radicals, calculated (gas phase, 298.15 K, ±0.02 eV)**

{"radical": "[CH2]C(=O)NCC(Br)C=C", "anion": "C=CC(Br)CNC([CH2-])=O", "electron_affinity_ev": 1.786}
{"radical": "C=CC(Br)C[N]C(C)=O", "anion": "C=CC(Br)C[N-]C(C)=O", "electron_affinity_ev": 3.083}
{"radical": "Cn1cnc(CO)c1B([O])OB(O)O", "anion": "Cn1cnc(CO)c1B([O-])OB(O)O", "electron_affinity_ev": 3.746}